Proton affinities, calculated (gas phase, 298.15 K, ±2 kJ/mol)

**C=CC1CCN(N)C1**

ion formed          atom  proton affinity (kJ/mol)
C=CC1CC[NH+](N)C1   N     942.0
C=CC1CCN([NH3+])C1  N     902.9

**CSNC(=O)NS(C)=O**

ion formed           atom  proton affinity (kJ/mol)
CSNC(=[OH+])NS(C)=O  O     896.7
CSNC(=O)NS(C)=[OH+]  O     889.2
C[SH+]NC(=O)NS(C)=O  S     815.1